# Bond strengths (calculated, gas phase, 298.15 K, ±0.6 kcal/mol)

## O=C(CB(O)O)NCc1ccc([N+](=O)[O-])cc1

bond: radicals formed; bond dissociation enthalpy (kcal/mol)
- C-N: O=C(CB(O)O)NCc1cc[c]cc1 + O=[N+][O-]; 73.6
- C-H: O=C(CB(O)O)N[CH]c1ccc([N+](=O)[O-])cc1 + [H]; 81.7
- C-N: [NH]C(=O)CB(O)O + [CH2]c1ccc([N+](=O)[O-])cc1; 84.6
- C-C: O=[C]NCc1ccc([N+](=O)[O-])cc1 + [CH2]B(O)O; 90.7
- C-H: O=C([CH]B(O)O)NCc1ccc([N+](=O)[O-])cc1 + [H]; 93.9
- C-C: [CH2]NC(=O)CB(O)O + O=[N+]([O-])c1cc[c]cc1; 97.0
- C-N: O=[C]CB(O)O + [NH]Cc1ccc([N+](=O)[O-])cc1; 99.5
- C-B: [CH2]C(=O)NCc1ccc([N+](=O)[O-])cc1 + O[B]O; 106.6
- N-H: O=C(CB(O)O)[N]Cc1ccc([N+](=O)[O-])cc1 + [H]; 109.4
- C-H: O=C(CB(O)O)NCc1[c]cc([N+](=O)[O-])cc1 + [H]; 113.2
- C-H: O=C(CB(O)O)NCc1c[c]c([N+](=O)[O-])cc1 + [H]; 115.5
- O-H: [O]B(O)CC(=O)NCc1ccc([N+](=O)[O-])cc1 + [H]; 116.5
- B-O: O=C(C[B]O)NCc1ccc([N+](=O)[O-])cc1 + [OH]; 150.7

## O=C(CB(O)O)NCc1ccccc1

- C-H: O=C(CB(O)O)N[CH]c1ccccc1 + [H]; 84.4
- C-N: [NH]C(=O)CB(O)O + [CH2]c1ccccc1; 85.7
- C-C: O=[C]NCc1ccccc1 + [CH2]B(O)O; 90.3
- C-H: O=C([CH]B(O)O)NCc1ccccc1 + [H]; 93.7
- C-C: [CH2]NC(=O)CB(O)O + [c]1ccccc1; 96.4
- C-N: O=[C]CB(O)O + [NH]Cc1ccccc1; 100.2
- C-B: [CH2]C(=O)NCc1ccccc1 + O[B]O; 106.8
- N-H: O=C(CB(O)O)[N]Cc1ccccc1 + [H]; 109.4
- C-H: O=C(CB(O)O)NCc1[c]cccc1 + [H]; 112.5
- C-H: O=C(CB(O)O)NCc1c[c]ccc1 + [H]; 112.6
- C-H: O=C(CB(O)O)NCc1cc[c]cc1 + [H]; 112.9
- O-H: [O]B(O)CC(=O)NCc1ccccc1 + [H]; 116.1
- B-O: O=C(C[B]O)NCc1ccccc1 + [OH]; 150.5

## O=C(CB(O)O)NCc1cccs1

- C-H: O=C(CB(O)O)N[CH]c1cccs1 + [H]; 80.6
- C-N: [NH]C(=O)CB(O)O + [CH2]c1cccs1; 82.8
- C-C: O=[C]NCc1cccs1 + [CH2]B(O)O; 90.5
- C-H: O=C([CH]B(O)O)NCc1cccs1 + [H]; 93.8
- C-N: O=[C]CB(O)O + [NH]Cc1cccs1; 100.7
- C-C: [CH2]NC(=O)CB(O)O + [c]1cccs1; 101.3
- C-B: [CH2]C(=O)NCc1cccs1 + O[B]O; 106.9
- N-H: O=C(CB(O)O)[N]Cc1cccs1 + [H]; 109.5
- C-H: O=C(CB(O)O)NCc1[c]ccs1 + [H]; 115.3
- C-H: O=C(CB(O)O)NCc1c[c]cs1 + [H]; 115.7
- O-H: [O]B(O)CC(=O)NCc1cccs1 + [H]; 116.4
- C-H: O=C(CB(O)O)NCc1cc[c]s1 + [H]; 117.5
- B-O: O=C(C[B]O)NCc1cccs1 + [OH]; 150.9